## Acidities (computed, isolated molecules, 298.15 K, machine-learned potential, ±0.5 kcal/mol)

### CCCNC(=O)NC

| ion formed | atom | deprotonation enthalpy (kcal/mol) |
| --- | --- | --- |
| CCC[N-]C(=O)NC | N | 361.6 |
| CCCNC(=O)[N-]C | N | 361.8 |

### CCCNC(=O)NCC

| ion formed | atom | deprotonation enthalpy (kcal/mol) |
| --- | --- | --- |
| CCC[N-]C(=O)NCC | N | 360.5 |
| CCCNC(=O)[N-]CC | N | 361.1 |

### CCCNC(=O)NCC(=O)OC

| ion formed | atom | deprotonation enthalpy (kcal/mol) |
| --- | --- | --- |
| CCCNC(=O)N[CH-]C(=O)OC | C | 356.4 |
| CCCNC(=O)[N-]CC(=O)OC | N | 356.7 |
| CCC[N-]C(=O)NCC(=O)OC | N | 356.9 |

### CCCNC(=O)NCC(C)C

| ion formed | atom | deprotonation enthalpy (kcal/mol) |
| --- | --- | --- |
| CCCNC(=O)[N-]CC(C)C | N | 359.5 |
| CCC[N-]C(=O)NCC(C)C | N | 359.7 |

### CCCNC(=O)NCCN

| ion formed | atom | deprotonation enthalpy (kcal/mol) |
| --- | --- | --- |
| CCCNC(=O)[N-]CCN | N | 356.6 |
| CCC[N-]C(=O)NCCN | N | 357.2 |

### CCCNC(=O)NCCc1ccccc1

| ion formed | atom | deprotonation enthalpy (kcal/mol) |
| --- | --- | --- |
| CCC[N-]C(=O)NCCc1ccccc1 | N | 356.9 |
| CCCNC(=O)[N-]CCc1ccccc1 | N | 357.8 |

### CCCNC(=O)NCF

| ion formed | atom | deprotonation enthalpy (kcal/mol) |
| --- | --- | --- |
| CCC[N-]C(=O)NCF | N | 353.5 |
| CCCNC(=O)[N-]CF | N | 354.9 |

### CCCNC(=O)NCN

| ion formed | atom | deprotonation enthalpy (kcal/mol) |
| --- | --- | --- |
| CCCNC(=O)[N-]CN | N | 357.2 |
| CCC[N-]C(=O)NCN | N | 357.3 |
| CCCNC(=O)NC[NH-] | N | 373.0 |

### CCCNC(=O)NCN(C)C

| ion formed | atom | deprotonation enthalpy (kcal/mol) |
| --- | --- | --- |
| CCC[N-]C(=O)NCN(C)C | N | 359.8 |
| CCCNC(=O)[N-]CN(C)C | N | 360.3 |

### CCCNC(=O)NCOC(C)=O

| ion formed | atom | deprotonation enthalpy (kcal/mol) |
| --- | --- | --- |
| CCCNC(=O)[N-]COC(C)=O | N | 354.0 |
| CCC[N-]C(=O)NCOC(C)=O | N | 354.2 |
| [CH2-]C(=O)OCNC(=O)NCCC | C | 361.5 |

### CCCNC(=O)NCSC

| ion formed | atom | deprotonation enthalpy (kcal/mol) |
| --- | --- | --- |
| CCCNC(=O)[N-]CSC | N | 353.2 |
| CCC[N-]C(=O)NCSC | N | 353.7 |

### CCCNC(=O)NC[N+](=O)[O-]

| ion formed | atom | deprotonation enthalpy (kcal/mol) |
| --- | --- | --- |
| CCCNC(=O)N[CH-][N+](=O)[O-] | C | 343.3 |
| CCCNC(=O)[N-]C[N+](=O)[O-] | N | 343.9 |
| CCC[N-]C(=O)NC[N+](=O)[O-] | N | 348.2 |